Calculated bonds broken and formed (isolated molecules, 298.15 K, bond dissociation enthalpies in kcal/mol, ±0.5 kcal/mol)

O=C(OCBr)C(O)Cl + water, O -> O=C(OCO)C(O)Cl + hydrogen bromide, Br
Broken: C-Br in O=C(OCBr)C(O)Cl 67.7, O-H in water, O 118.6
Formed: C-O in O=C(OCO)C(O)Cl 100.9, Br-H in hydrogen bromide, Br 87.2
ΔH = 186.3 - 188.1 = -1.8 kcal/mol